Enthalpies of isomers, calculated (isolated molecules, 298.15 K)

**C8H10O (±0.8 kJ/mol)**

isomer: ΔH relative to the lowest isomer listed (kJ/mol)
- C=C/C=C/C(=O)C1CC1: 0.0
- C=C/C=C\C(=O)C1CC1: 7.6

**C5H6N2O2S (±1.9 kJ/mol)**

- N#CCC(=O)SCC(N)=O: 0.0
- N#CCSC(=O)CC(N)=O: 0.5
- N#CCC(=S)OCC(N)=O: 54.6
- CS(=O)(=O)/N=C/C=C/C#N: 175.5
- C[S@@](=O)CC(=O)/N=C/C#N: 200.7
- CSCC(=O)O/N=C\C#N: 243.1

**C9H13F3O (±1 kJ/mol)**

- OCC[C@@H]1CCC=C[C@H]1C(F)(F)F: 0.0
- OCC[C@@H]1CCC=C[C@@H]1C(F)(F)F: 6.3

**C9H15NO2 (±2 kJ/mol)**

- C=C[C@@H](CO)C[C@H](C=C)C(N)=O: 0.0
- C=C[C@@H](CN)C[C@H](C=C)C(=O)O: 4.5
- C=C[C@@H](CN)OC(=O)CC(=C)C: 18.2
- C=C[C@@H](N)OC(=O)CC1CCC1: 21.9
- C=C[C@@H](N)C[C@H](C=C)C(=O)OC: 34.9
- C=C[C@@H](OC(=O)CN)C1CCC1: 47.6
- C=C[C@@H](CN)OC(=O)CC1CC1: 58.6
- C=C(CO/C=C/CN)CC(C)=O: 94.5
- C=C(CO/C=C/C(C)=O)N(C)C: 110.4
- C=C(CO/C=C\[C@@H]1CO1)N(C)C: 246.8
- C=C(CO/C=C/N(C)C)[C@@H]1CO1: 261.6
- C=C[C@@H](CC)C[C@H](C=C)[N+](=O)[O-]: 283.0

**C20H21N3O (±1.4 kJ/mol)**

- COc1cc(/C=N/c2ccc3cc(N(C)C4CC4)ccc3c2)c[nH]1: 0.0
- COc1cc(/C=N\c2ccc3cc(N(C)C4CC4)ccc3c2)c[nH]1: 10.3

**C11H22 (±0.9 kJ/mol)**

- CC[C@@H]1CCCC[C@H]1C(C)C: 0.0
- CC[C@@H]1CCCC[C@@H]1C(C)C: 4.0